**Conformers, calculated (isolated molecules, atoms numbered as in the SMILES, hydrogens last, from a machine-learned potential, ±0.1 kcal/mol)**

OCCc1cc(CF)[nH]n1:

conformer: shape | relative energy (kcal/mol)
1: H11-O1-C2-C3 61°; O1-C2-C3-C4 -67°; C2-C3-C4-C5 -157°; C5-C6-C7-F8 123°; hydrogen bond O1-H···N10 2.08 Å | 0.00
2: H11-O1-C2-C3 50°; O1-C2-C3-C4 -67°; C2-C3-C4-C5 -130°; C5-C6-C7-F8 179°; hydrogen bond O1-H···N10 2.05 Å | 0.32
3: H11-O1-C2-C3 174°; O1-C2-C3-C4 -67°; C2-C3-C4-C5 70°; C5-C6-C7-F8 129° | 2.34
4: H11-O1-C2-C3 -69°; O1-C2-C3-C4 -67°; C2-C3-C4-C5 45°; C5-C6-C7-F8 -131° | 2.75
5: H11-O1-C2-C3 65°; O1-C2-C3-C4 178°; C2-C3-C4-C5 -95°; C5-C6-C7-F8 -180° | 2.93

OCCc1cc(F)n[nH]1:

1: H10-O1-C2-C3 178°; O1-C2-C3-C4 -67°; C2-C3-C4-C5 -133°; hydrogen bond N9-H···O1 2.21 Å | 0.00
2: H10-O1-C2-C3 -61°; O1-C2-C3-C4 62°; C2-C3-C4-C5 -83° | 1.66
3: H10-O1-C2-C3 -179°; O1-C2-C3-C4 -178°; C2-C3-C4-C5 -82° | 2.67
4: H10-O1-C2-C3 172°; O1-C2-C3-C4 -69°; C2-C3-C4-C5 57° | 2.87